**Bonds broken and formed, calculated (isolated molecules, 298.15 K, bond dissociation enthalpies in kcal/mol, ±0.6 kcal/mol)**

CS(=O)(=O)c1cncc(F)c1 + ClCl → Cl + O=S(=O)(CCl)c1cncc(F)c1: ΔH -22.9 kcal/mol
  broken: H-C in CS(=O)(=O)c1cncc(F)c1 104.4, Cl-Cl in ClCl 57.8
  formed: H-Cl in Cl 103.0, C-Cl in O=S(=O)(CCl)c1cncc(F)c1 82.1